**Bond dissociation enthalpy by substituent (computed, gas phase, 298.15 K, ±2 kJ/mol)**

substituent,molecule,product,bond dissociation enthalpy (kJ/mol)
silyl,Cc1ccc(C(N)C[SiH3])cc1,Cc1ccc([C](N)C[SiH3])cc1 + [H],335
acetyl,CC(=O)CC(N)c1ccc(C)cc1,CC(=O)C[C](N)c1ccc(C)cc1 + [H],346
H,Cc1ccc(C(C)N)cc1,C[C](N)c1ccc(C)cc1 + [H],339
nitro,Cc1ccc(C(N)C[N+](=O)[O-])cc1,Cc1ccc([C](N)C[N+](=O)[O-])cc1 + [H],336
methylsulfonyl,Cc1ccc(C(N)CS(C)(=O)=O)cc1,Cc1ccc([C](N)CS(C)(=O)=O)cc1 + [H],329

substituent,molecule,product,bond dissociation enthalpy (kJ/mol)
methyl,CCC(Br)P(C)C,CC[CH]P(C)C + [Br],284
dihydroxyboryl,CP(C)C(Br)CB(O)O,CP(C)[CH]CB(O)O + [Br],277
difluoromethyl,CP(C)C(Br)CC(F)F,CP(C)[CH]CC(F)F + [Br],279
hydroxy,CP(C)C(Br)CO,CP(C)[CH]CO + [Br],286
isopropenyl,C=C(C)CC(Br)P(C)C,C=C(C)C[CH]P(C)C + [Br],282